Computed forces (kJ/mol/Å, ±0.9) and positions (Å), distorted molecules. Atoms in the order of the SMILES, hydrogens last

**O=S(=O)(OCO)c1ccccc1**

Energy above the relaxed shape: 36.8 kJ/mol

{"atoms": ["O", "S", "O", "O", "C", "O", "C", "C", "C", "C", "C", "C", "H", "H", "H", "H", "H", "H", "H", "H"],
 "forces": [[2.1, 0.0, 0.3], [-3.3, -0.3, -1.0], [1.4, -1.2, -0.3], [-1.3, 0.2, -0.9], [3.3, 3.5, -0.5], [1.0, -1.2, 0.1], [-4.9, -0.8, -5.7], [-438.7, -50.5, -444.7], [-7.9, 3.3, -2.4], [-0.8, -0.1, -0.1], [1.3, -1.6, -1.9], [-5.0, 3.2, -0.8], [-0.3, -0.7, -0.6], [-2.2, -1.2, 1.1], [-0.5, -0.2, -0.1], [453.5, 49.6, 457.0], [0.2, -0.1, 0.6], [-0.4, -0.5, -1.6], [1.4, -0.2, 1.7], [1.4, -0.9, -0.2]],
 "positions": [[-1.58, 0.971, 1.674], [-0.239, 0.471, 1.699], [0.304, -0.134, 2.858], [0.735, 1.665, 1.349], [0.21, 2.65, 0.416], [-0.614, 3.555, 1.034], [-0.039, -0.612, 0.331], [1.138, -1.35, 0.231], [1.308, -2.196, -0.856], [0.311, -2.301, -1.822], [-0.863, -1.566, -1.705], [-1.045, -0.713, -0.621], [-0.28, 2.111, -0.397], [1.09, 3.174, 0.062], [-1.404, 3.079, 1.315], [1.804, -1.275, 0.906], [2.215, -2.776, -0.947], [0.448, -2.965, -2.664], [-1.639, -1.657, -2.452], [-1.955, -0.143, -0.501]]}

**Cc1ccc(NC(=O)NOc2ccccc2)cc1**

Energy above the relaxed shape: 100.3 kJ/mol

{"atoms": ["C", "C", "C", "C", "C", "N", "C", "O", "N", "O", "C", "C", "C", "C", "C", "C", "C", "C", "H", "H", "H", "H", "H", "H", "H", "H", "H", "H", "H", "H", "H", "H"],
 "forces": [[-0.9, -0.5, 2.9], [0.2, 0.3, -0.2], [-1.5, -0.5, -2.2], [0.6, -1.1, 0.4], [-1.2, 1.2, 0.4], [0.8, 1.1, 2.9], [-4.3, -0.2, -2.8], [1.8, -0.6, 0.3], [1.8, 1.1, 3.0], [-1.4, -0.9, 0.3], [1.3, -1.8, 0.2], [10.0, -0.4, -3.9], [-16.3, 34.3, 1.1], [-107.8, 378.5, -15.0], [-1.8, 34.1, -4.7], [-10.8, -0.4, 4.7], [-1.0, -1.5, -2.3], [-1.8, 2.0, 0.6], [-0.4, -0.2, -0.2], [0.3, -0.7, -0.3], [0.9, 1.7, -1.5], [0.8, 0.0, 0.8], [0.0, 0.3, 0.3], [1.5, -1.3, -1.5], [-0.9, 1.2, -1.2], [-1.0, 2.1, -0.3], [0.6, -1.9, -0.1], [125.5, -444.5, 18.6], [0.4, -1.4, 0.1], [1.4, 1.4, -1.2], [1.6, -0.1, 1.2], [1.5, -1.2, -0.7]],
 "positions": [[-0.237, -3.001, -4.784], [-0.048, -2.433, -3.406], [-1.02, -1.621, -2.822], [-0.834, -1.075, -1.561], [0.337, -1.331, -0.847], [0.449, -0.742, 0.425], [1.476, -0.86, 1.301], [2.492, -1.507, 1.165], [1.337, -0.055, 2.455], [0.007, 0.273, 2.786], [-0.248, 1.635, 2.719], [-1.51, 2.007, 3.171], [-1.882, 3.342, 3.114], [-1.002, 4.298, 2.612], [0.254, 3.904, 2.169], [0.645, 2.567, 2.216], [1.321, -2.14, -1.411], [1.112, -2.678, -2.677], [-1.293, -3.14, -5.01], [0.262, -3.963, -4.882], [0.178, -2.335, -5.541], [-1.937, -1.414, -3.358], [-1.602, -0.448, -1.125], [-0.345, -0.219, 0.753], [1.749, -0.523, 3.252], [-2.176, 1.251, 3.563], [-2.86, 3.637, 3.466], [-1.382, 5.647, 2.555], [0.944, 4.638, 1.778], [1.62, 2.257, 1.877], [2.224, -2.348, -0.865], [1.881, -3.31, -3.103]]}